# Bond dissociation enthalpy by substituent (computed, gas phase, 298.15 K, ±0.6 kcal/mol)

| substituent | molecule | product | bond dissociation enthalpy (kcal/mol) |
| --- | --- | --- | --- |
| tert-butyl | CC(C)(C)C(CN)CCc1ccccc1 | CC(C)(C)[CH]CCc1ccccc1 + [CH2]N | 77.6 |
| H | NCCCCc1ccccc1 | [CH2]N + [CH2]CCc1ccccc1 | 81.9 |
| hydroxymethyl | NCC(CO)CCc1ccccc1 | [CH2]N + OC[CH]CCc1ccccc1 | 83.4 |
| propargyl | C#CCC(CN)CCc1ccccc1 | C#CC[CH]CCc1ccccc1 + [CH2]N | 81.8 |
| amino | NCC(N)CCc1ccccc1 | [CH2]N + N[CH]CCc1ccccc1 | 76.8 |
| hydroxy | NCC(O)CCc1ccccc1 | [CH2]N + O[CH]CCc1ccccc1 | 82.3 |

| substituent | molecule | product | bond dissociation enthalpy (kcal/mol) |
| --- | --- | --- | --- |
| benzyl | O=Cc1ccc(Cc2ccccc2)cc1 | O=Cc1c[c]c(Cc2ccccc2)cc1 + [H] | 113.0 |
| carbamoyl | NC(=O)c1ccc(C=O)cc1 | NC(=O)c1[c]cc(C=O)cc1 + [H] | 115.4 |
| methoxymethyl | COCc1ccc(C=O)cc1 | COCc1[c]cc(C=O)cc1 + [H] | 112.6 |
| H | O=Cc1ccccc1 | O=Cc1c[c]ccc1 + [H] | 112.9 |
| cyclopropyl | O=Cc1ccc(C2CC2)cc1 | O=Cc1c[c]c(C2CC2)cc1 + [H] | 112.4 |
| 4-(trifluoromethyl)phenyl | O=Cc1ccc(-c2ccc(C(F)(F)F)cc2)cc1 | O=Cc1c[c]c(-c2ccc(C(F)(F)F)cc2)cc1 + [H] | 112.7 |
| formyl | O=Cc1ccc(C=O)cc1 | O=Cc1[c]cc(C=O)cc1 + [H] | 113.5 |
| difluoromethyl | O=Cc1ccc(C(F)F)cc1 | O=Cc1c[c]c(C(F)F)cc1 + [H] | 113.6 |
| methoxy | COc1ccc(C=O)cc1 | COc1[c]cc(C=O)cc1 + [H] | 112.6 |
| isopropyl | CC(C)c1ccc(C=O)cc1 | CC(C)c1[c]cc(C=O)cc1 + [H] | 112.0 |
| chloro | O=Cc1ccc(Cl)cc1 | O=Cc1c[c]c(Cl)cc1 + [H] | 114.6 |
| hydroxy | O=Cc1ccc(O)cc1 | O=Cc1c[c]c(O)cc1 + [H] | 113.4 |
| methoxycarbonyl | COC(=O)c1ccc(C=O)cc1 | COC(=O)c1[c]cc(C=O)cc1 + [H] | 113.9 |
| bromo | O=Cc1ccc(Br)cc1 | O=Cc1c[c]c(Br)cc1 + [H] | 114.2 |

| substituent | molecule | product | bond dissociation enthalpy (kcal/mol) |
| --- | --- | --- | --- |
| carbamoyl | NC(=O)NCC(=O)O | [CH2]NC(N)=O + O=[C]O | 86.6 |
| H | NCC(=O)O | [CH2]N + O=[C]O | 86.0 |
| methylthio | CSNCC(=O)O | [CH2]NSC + O=[C]O | 85.6 |
| 4-methoxyphenyl | COc1ccc(NCC(=O)O)cc1 | [CH2]Nc1ccc(OC)cc1 + O=[C]O | 83.6 |
| methylsulfonyl | CS(=O)(=O)NCC(=O)O | [CH2]NS(C)(=O)=O + O=[C]O | 87.2 |
| methyl | CNCC(=O)O | [CH2]NC + O=[C]O | 84.8 |
| formyl | O=CNCC(=O)O | [CH2]NC=O + O=[C]O | 86.0 |
| carboxy | O=C(O)CNC(=O)O | O=[C]O + [CH2]NC(=O)O | 86.3 |
| phenyl | O=C(O)CNc1ccccc1 | O=[C]O + [CH2]Nc1ccccc1 | 83.7 |
| nitro | O=C(O)CN[N+](=O)[O-] | O=[C]O + [CH2]N[N+](=O)[O-] | 85.5 |
| fluoromethyl | O=C(O)CNCF | O=[C]O + [CH2]NCF | 86.3 |
| chloromethyl | O=C(O)CNCCl | O=[C]O + [CH2]NCCl | 86.4 |
| 2-furyl | O=C(O)CNc1ccco1 | O=[C]O + [CH2]Nc1ccco1 | 84.5 |
| silyl | O=C(O)CN[SiH3] | O=[C]O + [CH2]N[SiH3] | 84.6 |
| trimethylsilyl | C[Si](C)(C)NCC(=O)O | [CH2]N[Si](C)(C)C + O=[C]O | 84.4 |
| cyclobutyl | O=C(O)CNC1CCC1 | O=[C]O + [CH2]NC1CCC1 | 85.2 |
| isopropenyl | C=C(C)NCC(=O)O | [CH2]NC(=C)C + O=[C]O | 84.9 |
| ethyl | CCNCC(=O)O | [CH2]NCC + O=[C]O | 85.2 |
| dihydroxyboryl | O=C(O)CNB(O)O | O=[C]O + [CH2]NB(O)O | 85.6 |
| amino | NNCC(=O)O | [CH2]NN + O=[C]O | 86.6 |